Calculated geometry and vibrations (isolated molecules, Å, at the energy minimum):

CS[C@@H]1COC(=O)[C@@H]1c1ccc(C#N)cc1, C12H11NO2S:

Vibrational wavenumbers, cm⁻¹: 41, 54, 67, 107, 111, 125, 158, 166, 177, 212, 255, 261, 306, 361, 409, 436, 512, 528, 549, 557, 599, 655, 657, 711, 741, 744, 759, 782, 839, 852, 869, 927, 961, 969, 976, 982, 989, 1009, 1042, 1081, 1102, 1132, 1172, 1201, 1204, 1220, 1226, 1243, 1252, 1312, 1315, 1338, 1362, 1368, 1400, 1446, 1474, 1489, 1525, 1551, 1611, 1661, 1854, 2281, 3011, 3048, 3054, 3087, 3139, 3143, 3153, 3176, 3207, 3211, 3225
Zero-point energy: 129.7 kcal/mol
Entropy at 298.15 K (vibrations below 60 cm^-1 counted as 60): 508.5 J/(mol K)
Rotational constants (GHz): 0.948, 0.300, 0.263

27
CS[C@@H]1COC(=O)[C@@H]1c1ccc(C#N)cc1 C12H11NO2S
C -2.021 -1.202 -0.914
S -0.629 -1.212 -2.059
C -0.159 0.537 -2.038
C 0.730 0.821 -3.247
O 2.067 0.516 -2.825
C 2.154 0.552 -1.474
O 3.168 0.324 -0.887
C 0.798 0.946 -0.902
C 0.503 0.437 0.475
C 0.961 -0.806 0.911
C 0.595 -1.289 2.159
C -0.228 -0.525 2.989
C -0.619 -1.027 4.275
N -0.946 -1.429 5.310
C -0.672 0.730 2.571
C -0.302 1.201 1.321
H -2.450 -2.200 -0.954
H -1.708 -0.988 0.104
H -2.771 -0.483 -1.239
H -1.067 1.139 -2.054
H 0.683 1.873 -3.530
H 0.504 0.198 -4.107
H 0.807 2.042 -0.876
H 1.603 -1.397 0.277
H 0.944 -2.254 2.496
H -1.297 1.323 3.223
H -0.648 2.174 0.995

CS[C@@H]1COC(=O)[C@H]1c1ccc(C#N)cc1, C12H11NO2S:

Vibrational wavenumbers, cm⁻¹: 29, 39, 53, 84, 108, 114, 160, 162, 186, 209, 226, 277, 323, 342, 406, 408, 466, 520, 545, 555, 571, 616, 656, 701, 736, 742, 772, 830, 853, 861, 870, 926, 966, 975, 981, 989, 992, 1042, 1068, 1095, 1106, 1131, 1164, 1195, 1201, 1223, 1227, 1238, 1296, 1301, 1322, 1339, 1362, 1378, 1400, 1448, 1476, 1492, 1525, 1551, 1613, 1662, 1854, 2282, 3037, 3050, 3051, 3059, 3143, 3150, 3153, 3186, 3187, 3211, 3212
Zero-point energy: 129.6 kcal/mol
Entropy at 298.15 K (vibrations below 60 cm^-1 counted as 60): 514.8 J/(mol K)
Rotational constants (GHz): 0.799, 0.302, 0.239

27
CS[C@@H]1COC(=O)[C@H]1c1ccc(C#N)cc1 C12H11NO2S
C 1.652 -2.156 0.827
S -0.021 -2.819 0.700
C -0.972 -1.350 1.116
C -2.327 -1.722 1.705
O -3.149 -0.560 1.514
C -2.645 0.220 0.525
O -3.150 1.250 0.197
C -1.395 -0.445 -0.045
C -0.347 0.497 -0.547
C 0.332 0.216 -1.731
C 1.360 1.037 -2.173
C 1.713 2.160 -1.424
C 2.777 3.012 -1.872
N 3.639 3.696 -2.231
C 1.031 2.458 -0.243
C 0.007 1.630 0.188
H 1.841 -1.793 1.834
H 2.326 -2.983 0.617
H 1.820 -1.364 0.102
H -0.404 -0.767 1.845
H -2.774 -2.564 1.175
H -2.290 -1.939 2.768
H -1.737 -1.085 -0.864
H 0.058 -0.658 -2.308
H 1.885 0.817 -3.091
H 1.302 3.337 0.324
H -0.531 1.877 1.093

C[Si](C)(C)O/C=C\[SiH3], C5H14OSi2:

Vibrational wavenumbers, cm⁻¹: 12, 54, 70, 97, 129, 135, 155, 160, 192, 195, 225, 274, 312, 333, 494, 626, 654, 674, 686, 697, 704, 722, 751, 768, 780, 853, 870, 875, 917, 950, 953, 966, 969, 1101, 1252, 1294, 1295, 1300, 1405, 1454, 1458, 1459, 1467, 1469, 1477, 1649, 2245, 2248, 2250, 3030, 3030, 3035, 3110, 3112, 3117, 3118, 3118, 3120, 3125, 3189
Zero-point energy: 108.9 kcal/mol
Entropy at 298.15 K (vibrations below 60 cm^-1 counted as 60): 477.3 J/(mol K)
Rotational constants (GHz): 2.392, 0.684, 0.643

22
C[Si](C)(C)O/C=C\[SiH3] C5H14OSi2
C -2.020 -1.177 0.771
Si -0.856 0.273 0.751
C -1.692 1.823 0.183
C -0.059 0.486 2.418
O 0.331 0.002 -0.390
C 1.197 -1.040 -0.370
C 2.119 -1.194 -1.324
Si 2.262 0.007 -2.727
H -2.485 -1.317 -0.205
H -2.815 -1.023 1.504
H -1.506 -2.102 1.034
H -2.124 1.688 -0.809
H -2.494 2.108 0.865
H -0.982 2.648 0.132
H -0.813 0.664 3.186
H 0.627 1.333 2.416
H 0.504 -0.401 2.711
H 1.092 -1.730 0.464
H 2.771 -2.052 -1.233
H 2.561 1.369 -2.242
H 1.019 0.061 -3.522
H 3.362 -0.425 -3.613